# Calculated geometry (isolated molecules, Å, at the energy minimum)

## CP(C)[C@@H](N[C@]1(C[C@H]2CCCS2)CC[C@@H]1CN)c1ccccn1, C18H30N3PS

53
CP(C)[C@@H](N[C@]1(C[C@H]2CCCS2)CC[C@@H]1CN)c1ccccn1 C18H30N3PS
C 2.418 1.236 1.984
P 3.043 0.021 0.757
C 3.369 1.175 -0.633
C 1.417 -0.739 0.208
N 0.471 0.240 -0.311
C -0.904 -0.222 -0.471
C -1.491 -0.664 0.873
C -1.217 0.271 2.039
C -1.880 1.644 1.993
C -1.892 2.229 3.421
C -1.503 1.125 4.420
S -1.814 -0.455 3.596
C -1.268 -1.273 -1.566
C -2.496 -0.414 -1.933
C -1.838 0.787 -1.214
C -1.131 1.731 -2.177
N -2.026 2.553 -2.987
C 1.735 -1.870 -0.744
C 1.780 -3.194 -0.310
C 2.098 -4.192 -1.219
C 2.367 -3.834 -2.534
C 2.306 -2.489 -2.874
N 1.997 -1.520 -2.009
H 1.596 1.823 1.574
H 3.238 1.900 2.257
H 2.090 0.720 2.887
H 2.545 1.875 -0.780
H 3.538 0.614 -1.550
H 4.270 1.741 -0.399
H 1.013 -1.174 1.126
H 0.821 0.535 -1.215
H -1.095 -1.654 1.117
H -2.571 -0.792 0.757
H -0.141 0.406 2.148
H -2.904 1.523 1.637
H -1.355 2.295 1.293
H -2.884 2.609 3.657
H -1.196 3.063 3.511
H -2.077 1.168 5.342
H -0.445 1.183 4.671
H -0.531 -1.279 -2.366
H -1.441 -2.296 -1.233
H -2.701 -0.285 -2.995
H -3.407 -0.751 -1.443
H -2.493 1.373 -0.568
H -0.475 2.402 -1.621
H -0.496 1.163 -2.863
H -2.606 3.125 -2.386
H -2.658 1.964 -3.514
H 1.564 -3.430 0.724
H 2.132 -5.227 -0.910
H 2.618 -4.573 -3.280
H 2.511 -2.170 -3.888

Rotational constants (GHz): 0.269, 0.166, 0.143

## CP(C)[C@@H](N[C@@H]1Cc2nnsc2C[C@@H]1CCO)c1nscc1NN, C14H23N6OPS2

47
CP(C)[C@@H](N[C@@H]1Cc2nnsc2C[C@@H]1CCO)c1nscc1NN C14H23N6OPS2
C 1.940 2.438 -2.995
P 2.183 1.662 -1.349
C 3.568 0.526 -1.778
C 0.820 0.380 -1.448
N 0.793 -0.567 -0.318
C 0.634 0.069 1.001
C 1.644 -0.527 1.980
C 1.368 -0.045 3.366
N 2.243 -0.251 4.395
N 1.845 0.224 5.521
S 0.334 0.966 5.370
C 0.226 0.627 3.717
C -0.875 0.958 2.757
C -0.804 0.000 1.557
C -1.291 -1.397 1.963
C -1.706 -2.303 0.817
O -2.849 -1.814 0.120
C -0.544 0.985 -1.586
N -0.805 2.209 -1.175
S -2.402 2.536 -1.394
C -2.797 1.007 -2.044
C -1.658 0.247 -2.100
N -1.514 -1.045 -2.604
N -2.755 -1.680 -2.875
H 1.087 3.112 -2.956
H 2.828 3.018 -3.242
H 1.778 1.693 -3.777
H 3.760 -0.166 -0.957
H 3.373 -0.042 -2.690
H 4.473 1.115 -1.919
H 1.002 -0.218 -2.349
H 1.653 -1.101 -0.329
H 0.867 1.137 0.908
H 2.654 -0.235 1.685
H 1.603 -1.620 1.950
H -1.848 0.887 3.242
H -0.759 1.988 2.412
H -1.472 0.412 0.795
H -0.525 -1.909 2.551
H -2.158 -1.284 2.618
H -0.871 -2.448 0.128
H -2.003 -3.274 1.209
H -2.681 -0.901 -0.133
H -3.786 0.733 -2.368
H -0.903 -1.588 -2.005
H -2.602 -2.338 -3.625
H -3.068 -2.176 -2.046

Rotational constants (GHz): 0.266, 0.140, 0.118

## CP(C)[C@@H](N[C@H]1Cc2nnsc2C[C@@H]1CCO)c1nscc1NN, C14H23N6OPS2

47
CP(C)[C@@H](N[C@H]1Cc2nnsc2C[C@@H]1CCO)c1nscc1NN C14H23N6OPS2
C 0.309 1.758 3.403
P -1.045 0.846 2.569
C -1.252 -0.532 3.759
C -0.159 -0.072 1.192
N -0.127 0.785 0.004
C -0.229 0.112 -1.293
C 1.030 -0.706 -1.584
C 0.885 -1.419 -2.888
N 1.955 -1.938 -3.561
N 1.650 -2.522 -4.663
S -0.018 -2.466 -4.941
C -0.320 -1.616 -3.510
C -1.627 -1.127 -2.973
C -1.483 -0.773 -1.487
C -2.785 -0.193 -0.922
C -3.331 1.057 -1.583
O -2.388 2.115 -1.430
C 1.201 -0.573 1.576
N 1.303 -1.783 2.094
S 2.872 -2.116 2.456
C 3.478 -0.620 1.908
C 2.438 0.150 1.447
N 2.521 1.446 0.953
N 3.769 1.881 0.455
H 0.721 2.515 2.739
H 1.114 1.099 3.730
H -0.118 2.256 4.274
H -1.999 -1.233 3.389
H -0.318 -1.067 3.931
H -1.613 -0.117 4.700
H -0.786 -0.963 1.053
H -0.875 1.466 0.053
H -0.282 0.919 -2.028
H 1.200 -1.439 -0.791
H 1.904 -0.054 -1.613
H -2.407 -1.878 -3.107
H -1.934 -0.244 -3.539
H -1.305 -1.714 -0.954
H -3.559 -0.961 -1.004
H -2.667 0.014 0.143
H -4.275 1.321 -1.101
H -3.535 0.885 -2.644
H -2.792 2.933 -1.721
H 4.525 -0.371 1.950
H 1.764 1.642 0.311
H 4.257 1.107 0.011
H 4.333 2.188 1.237

Rotational constants (GHz): 0.250, 0.143, 0.111

## CP(C)[C@@H](NN)C(C)(C)[C@]1(C#N)CCCOC1, C12H24N3OP

41
CP(C)[C@@H](NN)C(C)(C)[C@]1(C#N)CCCOC1 C12H24N3OP
C 3.961 -0.268 -0.317
P 2.790 0.598 0.811
C 2.808 2.209 -0.085
C 1.203 -0.187 0.164
N 1.339 -1.634 0.074
N 1.449 -2.126 -1.252
C -0.077 0.148 0.978
C -0.009 -0.553 2.338
C -0.142 1.656 1.233
C -1.348 -0.343 0.183
C -1.395 -1.816 0.094
N -1.535 -2.957 -0.039
C -1.419 0.197 -1.264
C -2.738 -0.175 -1.935
C -3.914 0.218 -1.064
O -3.806 -0.366 0.222
C -2.656 0.086 0.893
H 4.112 -1.302 -0.011
H 3.622 -0.240 -1.354
H 4.926 0.235 -0.250
H 2.500 2.092 -1.126
H 3.829 2.590 -0.065
H 2.168 2.945 0.396
H 1.091 0.180 -0.856
H 2.045 -2.009 0.691
H 0.882 -2.964 -1.306
H 2.406 -2.365 -1.483
H -0.836 -0.248 2.979
H 0.916 -0.279 2.846
H -0.037 -1.636 2.229
H 0.735 1.955 1.809
H -1.009 1.925 1.833
H -0.160 2.242 0.315
H -1.325 1.285 -1.222
H -0.588 -0.192 -1.850
H -2.813 0.322 -2.904
H -2.771 -1.251 -2.109
H -3.965 1.311 -0.963
H -4.855 -0.134 -1.479
H -2.705 -0.326 1.897
H -2.677 1.179 0.949

Rotational constants (GHz): 0.745, 0.290, 0.264

## CP(C)[C@@H](NN)OC(=O)[C@@H]1CO[C@@H](N)SC1, C8H18N3O3PS

34
CP(C)[C@@H](NN)OC(=O)[C@@H]1CO[C@@H](N)SC1 C8H18N3O3PS
C 2.491 -0.003 -1.698
P 3.111 1.141 -0.399
C 3.317 -0.088 0.950
C 1.547 1.925 0.241
N 1.212 3.133 -0.425
N 0.898 3.026 -1.806
O 0.462 0.929 0.201
C -0.593 1.195 0.997
O -0.663 2.160 1.715
C -1.660 0.135 0.869
C -1.112 -1.226 1.299
O -2.131 -2.204 1.336
C -2.631 -2.548 0.057
N -3.564 -3.615 0.147
S -3.502 -1.162 -0.732
C -2.181 0.061 -0.564
H 1.633 -0.583 -1.362
H 3.307 -0.684 -1.943
H 2.232 0.539 -2.605
H 2.413 -0.675 1.110
H 3.587 0.420 1.875
H 4.133 -0.760 0.687
H 1.713 2.171 1.290
H 0.449 3.599 0.044
H 1.763 3.082 -2.326
H 0.458 2.134 -2.008
H -2.468 0.417 1.542
H -0.314 -1.534 0.611
H -0.703 -1.176 2.306
H -1.791 -2.841 -0.580
H -4.323 -3.355 0.764
H -3.116 -4.437 0.527
H -2.610 1.012 -0.878
H -1.365 -0.188 -1.244

Rotational constants (GHz): 0.730, 0.222, 0.207